## Reaction energies (calculated, gas phase, 298.15 K, machine-learned potential, ±3 kJ/mol)

reaction: reaction enthalpy (kJ/mol); ΔG (kJ/mol)
O=[N+]([O-])c1ccc(P(=O)(O)O)cc1[N+](=O)[O-] + water (O) = O=[N+]([O-])c1ccc(P(=O)(O)O)cc1 + nitric acid (O[N+](=O)[O-]): 76; 69
O=[N+]([O-])c1ccc(P(=O)(O)O)c([N+](=O)[O-])c1 + water (O) = O=[N+]([O-])c1ccc(P(=O)(O)O)cc1 + nitric acid (O[N+](=O)[O-]): 105; 95
OCC(Cl)c1ccc(Cl)cc1 + hydrogen chloride (Cl) = OCCc1ccc(Cl)cc1 + chlorine (ClCl): 126; 122
ethanol (CCO) + Cc1ccc(Cl)cc1 = OCCc1ccc(Cl)cc1 + methane (C): -15; -3